Conformers (computed, isolated molecules, atoms numbered as in the SMILES, hydrogens last, ±0.4 kJ/mol)

**COC(=O)[C@@H]1CC[C@H](C(=O)OC)N(CCO)[C@H](F)C1**

| conformer | shape | ΔE (kJ/mol) |
| --- | --- | --- |
| 1 | C1-O2-C3-O4 0°; O2-C3-C5-C6 75°; C7-C8-C9-O10 0°; C8-C9-O11-C12 178°; C8-N13-C14-C15 -71° | 0.0 |
| 2 | C1-O2-C3-O4 0°; O2-C3-C5-C6 67°; C7-C8-C9-O10 146°; C8-C9-O11-C12 -174°; C8-N13-C14-C15 80° | 22.3 |
| 3 | C1-O2-C3-O4 -1°; O2-C3-C5-C6 49°; C7-C8-C9-O10 94°; C8-C9-O11-C12 -179°; C8-N13-C14-C15 -141° | 29.5 |
| 4 | C1-O2-C3-O4 1°; O2-C3-C5-C6 -170°; C7-C8-C9-O10 175°; C8-C9-O11-C12 -178°; C8-N13-C14-C15 141° | 32.3 |
| 5 | C1-O2-C3-O4 1°; O2-C3-C5-C6 -163°; C7-C8-C9-O10 -91°; C8-C9-O11-C12 -175°; C8-N13-C14-C15 53° | 34.2 |

**C1C[C@@H]2CCN[C@@H]3CCOC[C@@]23C1**

| conformer | shape | ΔE (kJ/mol) |
| --- | --- | --- |
| 1 | C2 on C3 equatorial; C8 on C7 equatorial; C11 on C12 equatorial; C13 on C12 axial; N6 on C7 equatorial; C13 on C12 axial; C3 on C12 equatorial | 0.0 |
| 2 | differs in other angles | 24.8 |

**C1C[C@@H]2CCN[C@H]3CCOC[C@@]23C1**

| conformer | shape | ΔE (kJ/mol) |
| --- | --- | --- |
| 1 | C2 on C3 equatorial; C8 on C7 axial; C11 on C12 equatorial; C13 on C12 axial; N6 on C7 equatorial; C13 on C12 equatorial; C3 on C12 axial | 0.0 |
| 2 | differs in other angles | 5.4 |
| 3 | differs in other angles | 20.3 |
| 4 | differs in other angles | 24.7 |
| 5 | differs in other angles | 30.5 |

**CCc1nnc2cccc(NC(C)=O)c2n1**

| conformer | shape | ΔE (kJ/mol) |
| --- | --- | --- |
| 1 | C1-C2-C3-N4 86°; C9-C10-N11-C12 1°; C10-N11-C12-C13 178° | 0.0 |
| 2 | C1-C2-C3-N4 78°; C9-C10-N11-C12 0°; C10-N11-C12-C13 -180° | 0.1 |
| 3 | C1-C2-C3-N4 81°; C9-C10-N11-C12 -26°; C10-N11-C12-C13 3° | 21.4 |
| 4 | C1-C2-C3-N4 79°; C9-C10-N11-C12 13°; C10-N11-C12-C13 -1° | 21.4 |
| 5 | C1-C2-C3-N4 87°; C9-C10-N11-C12 3°; C10-N11-C12-C13 0°; hydrogen bond N11-H···N16 2.14 Å | 21.6 |